Bond strengths (calculated, gas phase, 298.15 K, machine-learned potential, ±0.02 eV)

NCNc1nnns1

bond	radicals formed	bond dissociation enthalpy (eV)
C-N	[CH2]N + [NH]c1nnns1	3.376
C-N	[NH2] + [CH2]Nc1nnns1	3.570
C-H	N[CH]Nc1nnns1 + [H]	4.026
N-H	NC[N]c1nnns1 + [H]	4.167
N-H	[NH]CNc1nnns1 + [H]	4.431
C-N	[NH]CN + [c]1nnns1	4.752

O=CCl

bond	radicals formed	bond dissociation enthalpy (eV)
C-Cl	[CH]=O + [Cl]	3.597
C-H	O=[C]Cl + [H]	3.954

C=CN(C)CN(C)C

bond	radicals formed	bond dissociation enthalpy (eV)
C-N	C=C[N]C + [CH2]N(C)C	2.816
C-N	C=C[N]CN(C)C + [CH3]	3.066
C-N	[CH2]N(C)C=C + C[N]C	3.171
C-N	C=CN(C)C[N]C + [CH3]	3.458
C-H	C=CN(C)[CH]N(C)C + [H]	3.979
C-H	[CH2]N(C=C)CN(C)C + [H]	3.982
C-H	[CH2]N(C)CN(C)C=C + [H]	4.033
C-N	[CH]=C + C[N]CN(C)C	4.192
C-H	C=[C]N(C)CN(C)C + [H]	4.645
C-H	[CH]=CN(C)CN(C)C + [H]	4.904

C#CCC(O)C(C)O

bond	radicals formed	bond dissociation enthalpy (eV)
C-C	C#C[CH2] + CC(O)[CH]O	3.385
C-C	C#CC[CH]O + C[CH]O	3.728
C-C	C#CCC(O)[CH]O + [CH3]	3.794
C-H	C#C[CH]C(O)C(C)O + [H]	3.917
C-H	C#CCC(O)[C](C)O + [H]	4.091
C-H	C#CC[C](O)C(C)O + [H]	4.153
C-O	C#CCC(O)[CH]C + [OH]	4.241
C-O	C#CC[CH]C(C)O + [OH]	4.298
C-H	C#CCC(O)C([CH2])O + [H]	4.477
O-H	C#CCC(O)C(C)[O] + [H]	4.645
O-H	C#CCC([O])C(C)O + [H]	4.683
C-C	[C]#C + [CH2]C(O)C(C)O	5.505
C-H	[C]#CCC(O)C(C)O + [H]	5.780